Computed electron affinities of radicals (isolated molecules, 298.15 K, ±0.5 kcal/mol)

| radical | anion | electron affinity (kcal/mol) |
| --- | --- | --- |
| [O]Cc1cccc(CC[N+](=O)[O-])c1 | O=[N+]([O-])CCc1cccc(C[O-])c1 | 55.8 |
| [O]c1cccc(CC[N+](=O)[O-])c1 | O=[N+]([O-])CCc1cccc([O-])c1 | 61.2 |
| O=[N+]([O-])CCc1cccc([S])c1 | O=[N+]([O-])CCc1cccc([S-])c1 | 61.7 |